**Electron affinities of radicals, computed (isolated molecules, 298.15 K, ±1.9 kJ/mol)**

radical: anion, electron affinity (kJ/mol)
O=C(O)[CH]C[SiH3]: O=C(O)[CH-]C[SiH3], 170.0
COC1=CN=C(C)[N]1: COc1cnc(C)[n-]1, 191.8
N#CC([NH])(O)C[N+](=O)[O-]: N#CC([NH-])(O)C[N+](=O)[O-], 271.7
[O]C(=O)CC[SiH3]: O=C([O-])CC[SiH3], 336.8
N#CC(N)([O])C[N+](=O)[O-]: N#CC(N)([O-])C[N+](=O)[O-], 354.2